Bonds broken and formed (calculated, gas phase, 298.15 K, bond dissociation enthalpies in kJ/mol, from a machine-learned potential, ±2 kJ/mol):

CC(=O)CC(=O)NCS + hydrogen peroxide, OO → ONCS + CC(=O)CC(=O)O
Broken: N-C in CC(=O)CC(=O)NCS 415.2, O-O in hydrogen peroxide, OO 209.5
Formed: N-O in ONCS 266.8, C-O in CC(=O)CC(=O)O 456.8
ΔH = 624.7 - 723.6 = -98.9 kJ/mol

CN(C)CC=CC[N+](=O)[O-] + hydrogen fluoride, F → O=[N+]([O-])CC=CF + trimethylamine, CN(C)C
Broken: C-C in CN(C)CC=CC[N+](=O)[O-] 394.3, F-H in hydrogen fluoride, F 570.3
Formed: C-F in O=[N+]([O-])CC=CF 518.7, C-H in trimethylamine, CN(C)C 386.8
ΔH = 964.6 - 905.5 = 59.1 kJ/mol